## Conformers, computed (gas phase, atoms numbered as in the SMILES, hydrogens last, ±0.4 kJ/mol)

### CC(=O)C(=O)C(N)=O

conformer	shape	ΔE (kJ/mol)
1	C1-C2-C4-O5 67°; C2-C4-C6-N7 -162°; C4-C6-N7-H12 -174°	0.00
2	C1-C2-C4-O5 -88°; C2-C4-C6-N7 169°; C4-C6-N7-H12 2°	0.11

13
CC(=O)C(=O)C(N)=O conformer 1, 0.00 kJ/mol
C 0.6852 -2.1380 -0.1353
C 0.7540 -0.8212 0.5678
O 1.6255 -0.4726 1.3268
C -0.4183 0.1407 0.3808
O -1.5153 -0.1061 0.8236
C -0.1104 1.4343 -0.3714
N -1.0343 2.3934 -0.1871
O 0.8723 1.4963 -1.0814
H -0.2648 -2.6218 0.0898
H 0.7224 -1.9651 -1.2118
H 1.5169 -2.7647 0.1702
H -0.9709 3.2470 -0.7102
H -1.8622 2.1777 0.3383

13
CC(=O)C(=O)C(N)=O conformer 2, 0.11 kJ/mol
C -1.6505 0.2623 -1.3725
C -1.0477 0.7865 -0.1092
O -1.2366 1.8843 0.3557
C -0.1438 -0.1590 0.6836
O -0.5767 -0.9207 1.5146
C 1.3450 -0.0590 0.3563
N 2.1328 -0.7259 1.2145
O 1.6985 0.5609 -0.6278
H -0.8462 0.0150 -2.0663
H -2.3046 1.0115 -1.8075
H -2.2056 -0.6521 -1.1622
H 1.7126 -1.2470 1.9628
H 3.1229 -0.7567 1.0580

### CC(=O)C(=O)CF

conformer	shape	ΔE (kJ/mol)
1	C1-C2-C4-O5 1°; C2-C4-C6-F7 -180°	0.00
2	C1-C2-C4-O5 1°; C2-C4-C6-F7 180°	3.34
3	C1-C2-C4-O5 31°; C2-C4-C6-F7 50°	7.19

12
CC(=O)C(=O)CF conformer 1, 0.00 kJ/mol
C -0.8510 1.2106 1.3218
C 0.1962 0.6172 0.4352
O 1.3358 1.0183 0.3448
C -0.2190 -0.5869 -0.4168
O -1.3414 -1.0225 -0.3792
C 0.8781 -1.1617 -1.2832
F 0.4026 -2.2241 -2.0003
H -1.2248 0.4507 2.0068
H -0.4315 2.0480 1.8688
H -1.7013 1.5304 0.7208
H 1.7082 -1.4852 -0.6546
H 1.2481 -0.3948 -1.9641

12
CC(=O)C(=O)CF conformer 2, 3.34 kJ/mol
C 1.2252 1.2160 0.9935
C 0.0042 0.4276 0.6275
O -1.0221 0.4259 1.2719
C 0.0515 -0.4309 -0.6431
O 1.0373 -0.4903 -1.3321
C -1.2273 -1.1787 -0.9455
F -1.0832 -1.9071 -2.0936
H 0.9624 2.2721 1.0170
H 1.5377 0.9305 1.9962
H 2.0313 1.0488 0.2870
H -2.0474 -0.4698 -1.0618
H -1.4696 -1.8441 -0.1169

12
CC(=O)C(=O)CF conformer 3, 7.19 kJ/mol
C -0.3375 -0.4578 1.8651
C 0.4315 -0.0021 0.6661
O 1.6328 0.1232 0.6170
C -0.3838 0.4232 -0.5597
O -1.4750 0.9243 -0.4273
C 0.2883 0.2745 -1.9074
F 0.8125 -0.9983 -2.0076
H -1.0288 0.3258 2.1712
H 0.3497 -0.6996 2.6687
H -0.9395 -1.3287 1.6056
H -0.4505 0.4208 -2.6908
H 1.1004 0.9946 -2.0008

### CC(=O)C(=O)OC(F)(F)F

conformer	shape	ΔE (kJ/mol)
1	C1-C2-C4-O5 -1°; C2-C4-O6-C7 -179°; C4-O6-C7-F8 179°	0.00
2	C1-C2-C4-O5 44°; C2-C4-O6-C7 26°; C4-O6-C7-F8 30°	19.71

13
CC(=O)C(=O)OC(F)(F)F conformer 1, 0.00 kJ/mol
C -0.6290 1.6190 -1.6649
C -0.8987 0.8881 -0.3876
O -1.8524 1.0549 0.3255
C 0.1748 -0.1485 -0.0146
O 1.1328 -0.3853 -0.6844
O -0.1254 -0.7431 1.1768
C 0.7565 -1.6799 1.6610
F 0.2684 -2.0966 2.8108
F 0.8708 -2.7128 0.8453
F 1.9544 -1.1615 1.8677
H 0.3394 2.1141 -1.6097
H -1.4198 2.3410 -1.8359
H -0.5717 0.9105 -2.4901

13
CC(=O)C(=O)OC(F)(F)F conformer 2, 19.71 kJ/mol
C -1.1788 -0.0856 1.6967
C 0.0750 -0.2406 0.8996
O 0.8173 -1.1874 0.9302
C 0.4711 0.9892 0.0674
O 0.4116 2.0889 0.5173
O 1.0250 0.8124 -1.1813
C 0.7769 -0.2993 -1.9369
F -0.4372 -0.7959 -1.6944
F 0.8288 0.0716 -3.2012
F 1.6683 -1.2476 -1.7434
H -1.3387 -0.9771 2.2935
H -1.0989 0.7960 2.3303
H -2.0204 0.0753 1.0222